**Calculated isomers of C2H2N2OS (isolated molecules, 298.15 K, from a machine-learned potential, ±0.3 kcal/mol)**

isomer: ΔH relative to the lowest isomer listed (kcal/mol)
Sc1ncon1: 0.4
Sc1ncno1: 0.0